**Enthalpies of homolysis (calculated, isolated molecules, 298.15 K, machine-learned potential, ±2 kJ/mol)**

NC(=O)c1cccc(C=O)c1:

bond  radicals formed                               enthalpy of homolysis (kJ/mol)
C-H   NC(=O)c1cccc([C]=O)c1 + [H] (hydrogen atom)   382
C-N   [NH2] (amino radical) + O=[C]c1cccc(C=O)c1    414
C-C   NC(=O)c1c[c]ccc1 + [CH]=O (formyl radical)    415
C-C   N[C]=O + O=Cc1c[c]ccc1                        421
N-H   [NH]C(=O)c1cccc(C=O)c1 + [H] (hydrogen atom)  465
C-H   NC(=O)c1[c]ccc(C=O)c1 + [H] (hydrogen atom)   466
C-H   NC(=O)c1[c]c(C=O)ccc1 + [H] (hydrogen atom)   469
C-H   NC(=O)c1c[c]cc(C=O)c1 + [H] (hydrogen atom)   474
C-H   NC(=O)c1cc[c]c(C=O)c1 + [H] (hydrogen atom)   475

FC[SiH3]:

bond  radicals formed                    enthalpy of homolysis (kJ/mol)
C-Si  [CH2]F + [SiH3]                    342
Si-H  FC[SiH2] + [H] (hydrogen atom)     386
C-H   F[CH][SiH3] + [H] (hydrogen atom)  396
C-F   [F] (fluorine atom) + [CH2][SiH3]  434

C#CCNC(=O)OCOC:

bond  radicals formed                            enthalpy of homolysis (kJ/mol)
C-H   C#C[CH]NC(=O)OCOC + [H] (hydrogen atom)    344
C-O   C#CCNC(=O)OC[O] + [CH3] (methyl radical)   347
C-N   C#C[CH2] + COCOC([NH])=O                   348
C-O   C#CCNC(=O)O[CH2] + C[O] (methoxy radical)  375
C-O   C#CCNC([O])=O + [CH2]OC                    380
C-O   C#CCN[C]=O + COC[O]                        404
C-H   C#CCNC(=O)O[CH]OC + [H] (hydrogen atom)    415
C-H   C#CCNC(=O)OCO[CH2] + [H] (hydrogen atom)   415
C-N   C#CC[NH] + COCO[C]=O                       421
N-H   C#CC[N]C(=O)OCOC + [H] (hydrogen atom)     458
C-C   [C]#C + [CH2]NC(=O)OCOC                    486
C-H   [C]#CCNC(=O)OCOC + [H] (hydrogen atom)     558